## Proton affinities (calculated, isolated molecules, 298.15 K, ±0.5 kcal/mol)

### NCc1ccc(O)cc1

ion formed	atom	proton affinity (kcal/mol)
[NH3+]Cc1ccc(O)cc1	N	222.1
NCc1ccc([OH2+])cc1	O	181.6

### Nc1ccc(Br)cc1

ion formed	atom	proton affinity (kcal/mol)
[NH3+]c1ccc(Br)cc1	N	206.4

### Nc1ccc(C=O)cc1

ion formed	atom	proton affinity (kcal/mol)
Nc1ccc(C=[OH+])cc1	O	216.7
[NH3+]c1ccc(C=O)cc1	N	202.5

### Nc1ccc(CF)cc1

ion formed	atom	proton affinity (kcal/mol)
[NH3+]c1ccc(CF)cc1	N	208.6

### Nc1ccc(CO)cc1

ion formed	atom	proton affinity (kcal/mol)
[NH3+]c1ccc(CO)cc1	N	212.0

### Nc1ccc(Cl)cc1

ion formed	atom	proton affinity (kcal/mol)
[NH3+]c1ccc(Cl)cc1	N	206.5

### Nc1ccc(N)cc1

ion formed	atom	proton affinity (kcal/mol)
Nc1ccc([NH3+])cc1	N	217.3

### Nc1ccc(O)cc1

ion formed	atom	proton affinity (kcal/mol)
[NH3+]c1ccc(O)cc1	N	212.8
Nc1ccc([OH2+])cc1	O	185.0